## Calculated reaction enthalpies from bond strengths (gas phase, 298.15 K, bond dissociation enthalpies in kJ/mol, ±3 kJ/mol)

CC(=O)OOC(=O)Cc1cccs1 + ClCl → Clc1cccs1 + CC(=O)OOC(=O)CCl: ΔH -53.3 kJ/mol
  broken: C-C in CC(=O)OOC(=O)Cc1cccs1 430.8, Cl-Cl in ClCl 242.0
  formed: C-Cl in Clc1cccs1 409.4, C-Cl in CC(=O)OOC(=O)CCl 316.7